Relaxed molecules: computed positions (Å); atoms in the order of the SMILES, hydrogens last

CN(C)C(=S)CC(F)F

Angles: C1–N2–C3 115°, C1–N2–C4 126°, C3–N2–C4 119°, N2–C4–S5 123°, N2–C4–C6 119°, S5–C4–C6 118°, C4–C6–C7 111°, C6–C7–F8 110°, C6–C7–F9 110°, F8–C7–F9 107°

{"atoms": ["C", "N", "C", "C", "S", "C", "C", "F", "F", "H", "H", "H", "H", "H", "H", "H", "H", "H"],
 "positions": [[-1.33, -0.856, -0.588], [0.001, -0.366, -0.908], [0.26, -0.19, -2.329], [0.923, 0.041, -0.027], [2.337, 0.783, -0.48], [0.66, -0.148, 1.451], [0.093, 1.112, 2.058], [-0.083, 0.933, 3.391], [-1.136, 1.378, 1.529], [-1.472, -1.842, -1.028], [-2.074, -0.177, -1.004], [-1.492, -0.91, 0.478], [-0.517, -0.71, -2.884], [0.259, 0.868, -2.59], [1.239, -0.593, -2.579], [-0.008, -0.974, 1.685], [1.618, -0.332, 1.926], [0.725, 1.983, 1.9]]}

C=C[C@H](OC(=O)CCC)C(C)=O

Angles: C1–C2–C3 123°, C2–C3–O4 107°, C2–C3–C10 109°, O4–C3–C10 110°, C3–O4–C5 114°, O4–C5–O6 123°, O4–C5–C7 112°, O6–C5–C7 126°, C5–C7–C8 112°, C7–C8–C9 112°, C3–C10–C11 115°, C3–C10–O12 121°, C11–C10–O12 124°

{"atoms": ["C", "C", "C", "O", "C", "O", "C", "C", "C", "C", "C", "O", "H", "H", "H", "H", "H", "H", "H", "H", "H", "H", "H", "H", "H", "H"],
 "positions": [[0.529, 0.322, -3.912], [0.164, -0.31, -2.8], [0.106, 0.354, -1.462], [0.806, -0.478, -0.54], [0.885, 0.041, 0.703], [0.454, 1.133, 0.979], [1.59, -0.888, 1.653], [1.088, -0.726, 3.08], [-0.351, -1.197, 3.238], [-1.363, 0.496, -1.032], [-2.049, 1.749, -1.488], [-1.904, -0.371, -0.392], [0.848, 1.356, -3.891], [0.52, -0.177, -4.87], [-0.152, -1.345, -2.82], [0.564, 1.343, -1.496], [2.655, -0.652, 1.586], [1.464, -1.909, 1.296], [1.172, 0.322, 3.365], [1.742, -1.295, 3.743], [-1.02, -0.642, 2.58], [-0.697, -1.061, 4.261], [-0.442, -2.256, 2.992], [-1.835, 1.946, -2.538], [-1.654, 2.582, -0.905], [-3.119, 1.664, -1.327]]}

O=C(O)C[C@H](O)[C@@H](O)Oc1ccccc1

Angles: O1–C2–O3 122°, O1–C2–C4 124°, O3–C2–C4 113°, C2–C4–C5 114°, C4–C5–O6 113°, C4–C5–C7 114°, O6–C5–C7 110°, C5–C7–O8 113°, C5–C7–O9 105°, O8–C7–O9 113°, C7–O9–C10 118°, O9–C10–C11 115°, O9–C10–C15 124°, C11–C10–C15 121°, C10–C11–C12 120°, C11–C12–C13 120°, C12–C13–C14 119°, C13–C14–C15 121°, C10–C15–C14 119°

{"atoms": ["O", "C", "O", "C", "C", "O", "C", "O", "O", "C", "C", "C", "C", "C", "C", "H", "H", "H", "H", "H", "H", "H", "H", "H", "H", "H", "H"],
 "positions": [[1.148, 0.891, 2.527], [1.905, 0.052, 2.096], [3.025, 0.368, 1.431], [1.691, -1.427, 2.235], [0.901, -2.06, 1.074], [1.715, -2.352, -0.035], [-0.317, -1.237, 0.641], [-1.082, -0.793, 1.711], [0.214, -0.177, -0.131], [-0.637, 0.528, -0.947], [-0.022, 1.399, -1.841], [-0.796, 2.151, -2.712], [-2.184, 2.035, -2.697], [-2.785, 1.167, -1.797], [-2.022, 0.41, -0.91], [3.042, 1.332, 1.367], [2.648, -1.942, 2.287], [1.145, -1.579, 3.163], [0.528, -3.016, 1.44], [1.821, -1.534, -0.529], [-0.965, -1.851, 0.015], [-0.564, -0.13, 2.192], [1.056, 1.472, -1.843], [-0.314, 2.826, -3.405], [-2.787, 2.621, -3.376], [-3.861, 1.079, -1.768], [-2.504, -0.229, -0.187]]}

CC(C)/C=C/C=C\CN

Angles: C1–C2–C3 110°, C1–C2–C4 111°, C3–C2–C4 111°, C2–C4–C5 125°, C4–C5–C6 123°, C5–C6–C7 127°, C6–C7–C8 127°, C7–C8–N9 109°

{"atoms": ["C", "C", "C", "C", "C", "C", "C", "C", "N", "H", "H", "H", "H", "H", "H", "H", "H", "H", "H", "H", "H", "H", "H", "H"],
 "positions": [[-1.35, 2.765, -1.297], [-1.458, 1.632, -0.278], [-2.259, 2.088, 0.94], [-0.097, 1.162, 0.134], [0.372, -0.081, -0.038], [1.7, -0.491, 0.388], [2.25, -1.708, 0.255], [1.612, -2.915, -0.354], [1.627, -4.012, 0.619], [-2.34, 3.11, -1.597], [-0.81, 2.446, -2.187], [-0.816, 3.613, -0.863], [-1.979, 0.791, -0.744], [-2.37, 1.282, 1.664], [-3.252, 2.427, 0.645], [-1.755, 2.92, 1.436], [0.542, 1.904, 0.61], [-0.268, -0.814, -0.515], [2.293, 0.283, 0.864], [3.25, -1.87, 0.641], [0.615, -2.677, -0.732], [2.209, -3.236, -1.21], [1.239, -4.851, 0.209], [1.045, -3.772, 1.411]]}

COC[C@H]1C[C@H]1F

Angles: C1–O2–C3 113°, O2–C3–C4 113°, C3–C4–C5 118°, C3–C4–C6 121°, C5–C4–C6 59°, C4–C5–C6 60°, C4–C6–C5 61°, C4–C6–F7 118°, C5–C6–F7 117°

{"atoms": ["C", "O", "C", "C", "C", "C", "F", "H", "H", "H", "H", "H", "H", "H", "H", "H"],
 "positions": [[1.385, 1.603, 0.63], [0.592, 0.915, 1.575], [-0.538, 0.299, 1.0], [-0.197, -0.917, 0.181], [-1.251, -1.451, -0.772], [-0.013, -0.822, -1.296], [-0.142, 0.409, -1.882], [2.175, 2.101, 1.185], [0.793, 2.348, 0.091], [1.831, 0.923, -0.098], [-1.094, 1.016, 0.386], [-1.169, 0.003, 1.837], [0.42, -1.643, 0.692], [-1.384, -2.517, -0.877], [-2.15, -0.856, -0.862], [0.741, -1.415, -1.79]]}

CC[C@H]1C[C@@H]1/C=C\[N+](=O)[O-]

Angles: C1–C2–C3 112°, C2–C3–C4 121°, C2–C3–C5 118°, C4–C3–C5 61°, C3–C4–C5 61°, C3–C5–C4 59°, C3–C5–C6 118°, C4–C5–C6 117°, C5–C6–C7 131°, C6–C7–N8 125°, C7–N8–O9 116°, C7–N8–O10 120°, O9–N8–O10 125°

{"atoms": ["C", "C", "C", "C", "C", "C", "C", "N", "O", "O", "H", "H", "H", "H", "H", "H", "H", "H", "H", "H", "H"],
 "positions": [[1.993, 1.587, -0.503], [2.148, 0.11, -0.167], [0.946, -0.694, -0.583], [0.544, -1.916, 0.163], [-0.277, -0.647, 0.317], [-1.586, -0.615, -0.326], [-2.705, 0.047, -0.018], [-2.862, 0.943, 1.109], [-3.994, 1.376, 1.287], [-1.893, 1.224, 1.804], [1.85, 1.727, -1.575], [2.872, 2.155, -0.204], [1.127, 2.006, 0.006], [3.037, -0.296, -0.654], [2.297, -0.013, 0.908], [0.733, -0.692, -1.645], [1.136, -2.206, 1.018], [0.096, -2.733, -0.383], [-0.165, -0.1, 1.237], [-1.678, -1.235, -1.213], [-3.619, -0.032, -0.58]]}

O=C1[C@H](CCO)CC[C@@H]1CO

Angles: O1–C2–C3 125°, O1–C2–C9 125°, C3–C2–C9 110°, C2–C3–C4 113°, C2–C3–C7 104°, C4–C3–C7 119°, C3–C4–C5 114°, C4–C5–O6 113°, C3–C7–C8 104°, C7–C8–C9 105°, C2–C9–C8 104°, C2–C9–C10 110°, C8–C9–C10 114°, C9–C10–O11 113°

{"atoms": ["O", "C", "C", "C", "C", "O", "C", "C", "C", "C", "O", "H", "H", "H", "H", "H", "H", "H", "H", "H", "H", "H", "H", "H", "H"],
 "positions": [[-1.129, 1.412, 1.306], [-1.018, 0.469, 0.553], [-0.353, -0.857, 0.894], [0.795, -0.719, 1.886], [2.025, -0.018, 1.332], [1.727, 1.248, 0.747], [-0.066, -1.48, -0.472], [-1.217, -0.985, -1.361], [-1.502, 0.444, -0.889], [-0.775, 1.52, -1.704], [0.598, 1.253, -1.888], [-1.151, -1.438, 1.375], [0.429, -0.165, 2.755], [1.101, -1.704, 2.242], [2.763, 0.104, 2.128], [2.489, -0.603, 0.54], [1.131, 1.717, 1.337], [-0.007, -2.566, -0.427], [0.874, -1.103, -0.872], [-0.957, -1.02, -2.418], [-2.098, -1.611, -1.209], [-2.564, 0.698, -0.897], [-0.935, 2.49, -1.223], [-1.214, 1.556, -2.7], [1.052, 1.36, -1.04]]}

Nc1cccc([SiH3])c1

Angles: N1–C2–C3 120°, N1–C2–C8 121°, C3–C2–C8 119°, C2–C3–C4 120°, C3–C4–C5 121°, C4–C5–C6 120°, C5–C6–Si7 121°, C5–C6–C8 119°, Si7–C6–C8 120°, C2–C8–C6 121°

{"atoms": ["N", "C", "C", "C", "C", "C", "Si", "C", "H", "H", "H", "H", "H", "H", "H", "H", "H"],
 "positions": [[-1.87, -0.257, 2.099], [-0.945, 0.169, 1.144], [-0.642, 1.524, 1.007], [0.237, 1.948, 0.019], [0.821, 1.033, -0.849], [0.525, -0.33, -0.731], [1.262, -1.568, -1.911], [-0.355, -0.745, 0.269], [-1.764, -1.219, 2.376], [-1.948, 0.347, 2.9], [-1.098, 2.244, 1.675], [0.468, 3.001, -0.07], [1.509, 1.38, -1.609], [0.465, -1.667, -3.15], [1.292, -2.899, -1.272], [2.634, -1.161, -2.277], [-0.592, -1.798, 0.38]]}